**Geometry and vibrations (computed, gas phase, Å, at the energy minimum)**

CN[C@@]1(C#N)C[C@@H]2CCC[C@@H]2C[C@@H]1COc1cc[nH]c1, C16H23N3O

Frequencies (harmonic, cm-1): 22, 32, 42, 58, 89, 106, 110, 133, 147, 170, 182, 217, 223, 228, 264, 308, 314, 324, 354, 371, 423, 429, 450, 516, 529, 567, 601, 623, 636, 640, 652, 667, 681, 690, 733, 750, 799, 818, 820, 833, 854, 885, 896, 910, 935, 951, 974, 989, 1011, 1018, 1037, 1056, 1061, 1071, 1075, 1084, 1106, 1112, 1127, 1144, 1161, 1166, 1170, 1183, 1191, 1221, 1234, 1243, 1252, 1267, 1283, 1294, 1301, 1310, 1316, 1320, 1329, 1336, 1354, 1364, 1372, 1382, 1404, 1412, 1420, 1442, 1463, 1490, 1492, 1494, 1495, 1505, 1506, 1519, 1523, 1526, 1527, 1545, 1627, 2262, 2992, 3005, 3016, 3020, 3032, 3042, 3043, 3046, 3054, 3061, 3071, 3072, 3087, 3087, 3095, 3105, 3126, 3132, 3263, 3281, 3285, 3540, 3702
Zero-point energy: 235.5 kcal/mol
Entropy at 298.15 K (vibrations below 60 cm^-1 counted as 60): 586.6 J/(mol K)
Rotational constants (GHz): 0.671, 0.187, 0.168

43
CN[C@@]1(C#N)C[C@@H]2CCC[C@@H]2C[C@@H]1COc1cc[nH]c1 C16H23N3O
C 3.03 -1.62 0.36
N 2.20 -0.43 0.25
C 0.79 -0.60 0.61
C 0.20 -1.73 -0.16
N -0.22 -2.61 -0.79
C 0.72 -0.88 2.12
C -0.66 -0.76 2.77
C -1.65 -1.92 2.54
C -3.06 -1.29 2.62
C -2.83 0.21 2.87
C -1.43 0.49 2.34
C -1.41 0.63 0.82
C 0.01 0.69 0.26
C -0.09 0.97 -1.23
O 1.19 1.29 -1.76
C 1.20 1.58 -3.10
C 0.14 1.46 -4.04
C 0.65 1.86 -5.25
N 1.95 2.20 -5.07
C 2.31 2.04 -3.75
H 3.18 -1.88 1.41
H 4.00 -1.39 -0.06
H 2.62 -2.50 -0.16
H 2.25 -0.05 -0.68
H 1.13 -1.87 2.33
H 1.39 -0.15 2.57
H -0.49 -0.68 3.85
H -1.50 -2.70 3.29
H -1.49 -2.39 1.57
H -3.67 -1.74 3.40
H -3.59 -1.44 1.68
H -2.85 0.42 3.95
H -3.60 0.84 2.41
H -1.00 1.39 2.78
H -1.95 -0.21 0.36
H -1.95 1.54 0.54
H 0.56 1.50 0.73
H -0.76 1.81 -1.39
H -0.50 0.10 -1.75
H -0.87 1.12 -3.86
H 0.19 1.92 -6.22
H 2.57 2.54 -5.79
H 3.29 2.27 -3.39

CN[C@@]1(C#N)C[C@@H]2CCC[C@@H]2C[C@H]1COc1cc[nH]c1, C16H23N3O

Frequencies (harmonic, cm-1): 29, 38, 54, 77, 94, 98, 112, 133, 137, 164, 178, 196, 220, 263, 281, 317, 325, 349, 369, 390, 412, 433, 453, 474, 539, 582, 601, 619, 623, 642, 655, 665, 680, 714, 750, 788, 794, 803, 823, 846, 874, 885, 896, 909, 917, 947, 962, 987, 1005, 1019, 1023, 1046, 1064, 1065, 1079, 1084, 1091, 1095, 1132, 1142, 1153, 1164, 1169, 1173, 1201, 1222, 1231, 1245, 1260, 1274, 1284, 1289, 1296, 1303, 1318, 1321, 1330, 1340, 1343, 1365, 1385, 1390, 1401, 1410, 1417, 1448, 1463, 1487, 1490, 1492, 1495, 1501, 1509, 1517, 1521, 1524, 1534, 1543, 1622, 2263, 2989, 2999, 3024, 3027, 3034, 3041, 3043, 3046, 3048, 3063, 3074, 3082, 3085, 3091, 3093, 3109, 3113, 3129, 3261, 3279, 3286, 3546, 3705
Zero-point energy: 235.6 kcal/mol
Entropy at 298.15 K (vibrations below 60 cm^-1 counted as 60): 583.5 J/(mol K)
Rotational constants (GHz): 0.675, 0.187, 0.172

43
CN[C@@]1(C#N)C[C@@H]2CCC[C@@H]2C[C@H]1COc1cc[nH]c1 C16H23N3O
C -2.13 0.57 2.24
N -0.96 0.43 1.39
C -1.15 -0.33 0.17
C -1.71 -1.68 0.44
N -2.14 -2.73 0.68
C -2.12 0.41 -0.77
C -1.61 1.79 -1.13
C -2.43 2.41 -2.27
C -1.87 1.75 -3.55
C -0.44 1.28 -3.19
C -0.20 1.73 -1.74
C 0.78 0.86 -0.95
C 0.19 -0.50 -0.58
C 1.20 -1.38 0.14
O 1.66 -0.74 1.32
C 2.57 -1.46 2.03
C 3.18 -0.96 3.21
C 4.03 -1.94 3.65
N 3.97 -2.99 2.78
C 3.07 -2.71 1.77
H -1.82 1.00 3.19
H -2.64 -0.38 2.44
H -2.85 1.25 1.78
H -0.18 0.04 1.91
H -2.25 -0.21 -1.67
H -3.11 0.48 -0.31
H -1.62 2.42 -0.24
H -2.25 3.48 -2.30
H -3.50 2.25 -2.16
H -1.87 2.45 -4.39
H -2.49 0.90 -3.85
H 0.31 1.69 -3.86
H -0.37 0.19 -3.27
H 0.19 2.75 -1.76
H 1.06 1.38 -0.03
H 1.69 0.70 -1.53
H -0.05 -1.05 -1.49
H 0.76 -2.35 0.40
H 2.06 -1.56 -0.52
H 3.00 -0.01 3.67
H 4.68 -1.97 4.51
H 4.49 -3.84 2.86
H 2.87 -3.42 0.99

CN[C@@]1(C#N)C[C@@H]2CCC[C@H]2C[C@@H]1COc1cc[nH]c1, C16H23N3O

Frequencies (harmonic, cm-1): 28, 38, 50, 68, 82, 94, 107, 126, 134, 154, 186, 197, 223, 273, 291, 307, 321, 348, 351, 400, 408, 431, 443, 490, 496, 559, 579, 616, 623, 639, 640, 645, 678, 714, 749, 761, 771, 808, 820, 845, 884, 893, 897, 914, 936, 964, 971, 985, 1014, 1018, 1028, 1033, 1047, 1075, 1082, 1091, 1116, 1129, 1140, 1146, 1155, 1166, 1169, 1170, 1198, 1205, 1232, 1258, 1268, 1272, 1283, 1285, 1305, 1307, 1319, 1327, 1334, 1337, 1349, 1363, 1378, 1394, 1417, 1418, 1421, 1450, 1466, 1480, 1485, 1491, 1493, 1500, 1504, 1513, 1520, 1522, 1531, 1538, 1622, 2266, 2995, 2999, 3016, 3025, 3029, 3030, 3037, 3041, 3046, 3048, 3064, 3074, 3086, 3093, 3094, 3110, 3114, 3131, 3260, 3278, 3287, 3526, 3705
Zero-point energy: 235.4 kcal/mol
Entropy at 298.15 K (vibrations below 60 cm^-1 counted as 60): 587.9 J/(mol K)
Rotational constants (GHz): 0.442, 0.258, 0.193

43
CN[C@@]1(C#N)C[C@@H]2CCC[C@H]2C[C@@H]1COc1cc[nH]c1 C16H23N3O
C 0.40 0.38 4.04
N 1.10 -0.02 2.83
C 0.64 0.58 1.58
C 0.60 2.06 1.71
N 0.59 3.21 1.88
C 1.67 0.23 0.48
C 1.65 -1.26 0.21
C 2.52 -1.79 -0.93
C 1.90 -3.16 -1.27
C 0.51 -3.19 -0.57
C 0.26 -1.73 -0.21
C -0.75 -1.43 0.88
C -0.78 0.06 1.25
C -1.56 0.92 0.27
O -0.90 1.00 -0.98
C -1.54 1.77 -1.90
C -1.04 1.98 -3.21
C -1.94 2.79 -3.85
N -2.96 3.07 -2.99
C -2.73 2.45 -1.78
H 0.98 0.02 4.89
H 0.28 1.46 4.14
H -0.58 -0.09 4.09
H 2.09 0.18 2.93
H 2.66 0.56 0.82
H 1.42 0.78 -0.43
H 1.92 -1.80 1.12
H 3.58 -1.86 -0.67
H 2.44 -1.11 -1.79
H 2.53 -3.98 -0.92
H 1.80 -3.29 -2.35
H 0.56 -3.79 0.34
H -0.27 -3.61 -1.21
H -0.01 -1.18 -1.12
H -1.76 -1.73 0.57
H -0.50 -2.01 1.77
H -1.36 0.15 2.17
H -1.68 1.93 0.67
H -2.55 0.49 0.13
H -0.12 1.58 -3.61
H -1.93 3.19 -4.85
H -3.74 3.65 -3.19
H -3.42 2.55 -0.96